# Isomers, calculated (isolated molecules, 298.15 K)

## C10H10N4O4 (±3 kJ/mol)

isomer	relative enthalpy (kJ/mol)
C#Cc1c(CC(N)N)ncc([N+](=O)[O-])c1C(=O)O	44.9
C[C@H](Oc1ccccc1)Oc1n[nH]c([N+](=O)[O-])n1	0.0

## C7H8FNO (±0.8 kJ/mol)

isomer	relative enthalpy (kJ/mol)
N#C[C@H]1CCC(=O)[C@@H](F)C1	5.2
N#C[C@H]1CCC(=O)[C@H](F)C1	0.0

## C4H8N2O (±0.7 kJ/mol)

isomer	relative enthalpy (kJ/mol)
C/C=N/CC(N)=O	0.0
C/C=N\CC(N)=O	9.8

## C11H14O5 (±3 kJ/mol)

isomer	relative enthalpy (kJ/mol)
COCOC(=O)OCc1ccc(OC)cc1	110.2
COc1ccc(C[C@](O)(OC)C(=O)O)cc1	61.5
COCCOC(=O)OCOc1ccccc1	115.5
CC(=O)O[C@H](O)[C@H](O)COc1ccccc1	39.0
CO[C@](O)(COc1ccccc1)CC(=O)O	53.2
C[C@H](CCC(=O)O)OC(=O)Cc1ccco1	0.0